**Binding of pairs of molecules (computed, gas phase, best geometry found, against the relaxed molecules far apart, machine-learned potential, ±0.4 kJ/mol)**

| pair | energy gained on contact (kJ/mol) |
| --- | --- |
| FC/C=C/C[SiH3] with c1ccsc1 (thiophene) | 15.5 |
| CCOC(C)=O (ethyl acetate) with COC (dimethyl ether) | 16.9 |
| N#CCC1=CC1 with c1ccncc1 (pyridine) | 21.7 |